Calculated reaction energies (gas phase, 298.15 K, ±3 kJ/mol)

reaction: type; ΔH (kJ/mol)
- Cc1nc(C#N)co1 + ClCl (chlorine) -> Cc1nc(C#N)c(Cl)o1 + Cl (hydrogen chloride): chlorination of the aromatic ring; -103
- Cc1nc(C#N)co1 + ClCl (chlorine) -> N#Cc1coc(CCl)n1 + Cl (hydrogen chloride): chlorination of a saturated carbon; -95
- Cc1nc(C(C)C)co1 + ClCl (chlorine) -> Cc1nc(C(C)(C)Cl)co1 + Cl (hydrogen chloride): chlorination of a saturated carbon; -135
- Cc1nc(C(C)C)co1 + ClCl (chlorine) -> Cc1nc(C(C)C)c(Cl)o1 + Cl (hydrogen chloride): chlorination of the aromatic ring; -110
- Cc1nc(C=O)co1 + ClCl (chlorine) -> Cc1nc(C=O)c(Cl)o1 + Cl (hydrogen chloride): chlorination of the aromatic ring; -103
- Cc1nc(C=O)co1 + O[N+](=O)[O-] (nitric acid) -> Cc1nc(C=O)c([N+](=O)[O-])o1 + O (water): nitration of the aromatic ring with nitric acid; -78
- Cc1nc(CO)co1 + ClCl (chlorine) -> OCc1coc(CCl)n1 + Cl (hydrogen chloride): chlorination of a saturated carbon; -99
- Cc1nc(CO)co1 + O[N+](=O)[O-] (nitric acid) -> Cc1nc(CO)c([N+](=O)[O-])o1 + O (water): nitration of the aromatic ring with nitric acid; -101
- Cc1nc([N+](=O)[O-])co1 + ClCl (chlorine) -> O=[N+]([O-])c1coc(CCl)n1 + Cl (hydrogen chloride): chlorination of a saturated carbon; -94
- Cc1nc([N+](=O)[O-])co1 + 3 [H][H] (hydrogen) -> Cc1nc(N)co1 + 2 O (water): reduction of the nitro group with hydrogen; -477
- Cc1ncco1 + ClCl (chlorine) -> ClCc1ncco1 + Cl (hydrogen chloride): chlorination of a saturated carbon; -100
- Cc1ncco1 + O[N+](=O)[O-] (nitric acid) -> Cc1nc([N+](=O)[O-])co1 + O (water): nitration of the aromatic ring with nitric acid; -106
- Clc1coc(-c2ccccc2)n1 + O[N+](=O)[O-] (nitric acid) -> O=[N+]([O-])c1cccc(-c2nc(Cl)co2)c1 + O (water): nitration of the aromatic ring with nitric acid; -123
- Clc1coc(-c2ccccc2)n1 + ClCl (chlorine) -> Clc1ccc(-c2nc(Cl)co2)cc1 + Cl (hydrogen chloride): chlorination of the aromatic ring; -122
- Clc1nc(-c2ccccc2)co1 + O[N+](=O)[O-] (nitric acid) -> O=[N+]([O-])c1oc(Cl)nc1-c1ccccc1 + O (water): nitration of the aromatic ring with nitric acid; -84
- Clc1nc(-c2ccccc2)co1 + ClCl (chlorine) -> Clc1nc(-c2ccccc2Cl)co1 + Cl (hydrogen chloride): chlorination of the aromatic ring; -120
- Clc1nc(Br)co1 + ClCl (chlorine) -> Clc1nc(Br)c(Cl)o1 + Cl (hydrogen chloride): chlorination of the aromatic ring; -102
- Clc1nc(Br)co1 + O[N+](=O)[O-] (nitric acid) -> O=[N+]([O-])c1oc(Cl)nc1Br + O (water): nitration of the aromatic ring with nitric acid; -80
- FC(F)(F)c1coc(C(F)(F)F)n1 + O[N+](=O)[O-] (nitric acid) -> O=[N+]([O-])c1oc(C(F)(F)F)nc1C(F)(F)F + O (water): nitration of the aromatic ring with nitric acid; -59
- FC(F)(F)c1coc(C(F)(F)F)n1 + ClCl (chlorine) -> FC(F)(F)c1nc(C(F)(F)F)c(Cl)o1 + Cl (hydrogen chloride): chlorination of the aromatic ring; -93
- FC(F)(F)c1coc(Cc2ccccc2)n1 + O[N+](=O)[O-] (nitric acid) -> O=[N+]([O-])c1ccc(Cc2nc(C(F)(F)F)co2)cc1 + O (water): nitration of the aromatic ring with nitric acid; -125
- FC(F)(F)c1coc(Cc2ccccc2)n1 + C (methane) -> Cc1coc(Cc2ccccc2)n1 + FC(F)F (fluoroform): exchange of groups with methane; 9